## Calculated vibrations (isolated molecules, harmonic)

### CC(=O)[C@]1(C#N)C[C@H]1[C@H](Sc1nc(C)cs1)C(N)=O, C12H13N3O2S2

Frequencies (harmonic, cm-1): 22, 30, 39, 41, 67, 72, 95, 111, 130, 137, 162, 175, 187, 191, 232, 250, 260, 268, 317, 356, 383, 389, 404, 460, 480, 506, 532, 556, 559, 565, 600, 633, 637, 644, 670, 707, 737, 740, 840, 848, 866, 872, 905, 940, 965, 983, 1020, 1037, 1050, 1065, 1069, 1078, 1094, 1142, 1168, 1171, 1195, 1213, 1251, 1293, 1316, 1333, 1392, 1402, 1418, 1436, 1452, 1472, 1482, 1485, 1486, 1493, 1584, 1640, 1760, 1774, 2284, 3042, 3048, 3081, 3115, 3117, 3143, 3150, 3172, 3185, 3254, 3257, 3493, 3699
Zero-point energy: 149.2 kcal/mol
Entropy at 298.15 K (vibrations below 60 cm^-1 counted as 60): 614.0 J/(mol K)
Rotational constants (GHz): 0.653, 0.176, 0.163

### CC(=O)[C@]1(C#N)C[C@@H]1[C@@H](Sc1nc(C)cs1)C(N)=O, C12H13N3O2S2

Frequencies (harmonic, cm-1): 20, 27, 37, 58, 76, 82, 99, 114, 134, 143, 163, 180, 190, 194, 237, 250, 258, 263, 325, 350, 368, 409, 414, 472, 473, 504, 531, 550, 558, 560, 593, 630, 639, 645, 670, 711, 741, 746, 835, 841, 867, 884, 911, 941, 968, 981, 1018, 1021, 1059, 1065, 1070, 1087, 1093, 1139, 1168, 1171, 1198, 1209, 1259, 1277, 1333, 1335, 1395, 1402, 1417, 1437, 1451, 1470, 1482, 1487, 1488, 1494, 1582, 1645, 1751, 1763, 2289, 3045, 3049, 3108, 3118, 3119, 3144, 3150, 3171, 3176, 3254, 3258, 3468, 3696
Zero-point energy: 149.3 kcal/mol
Entropy at 298.15 K (vibrations below 60 cm^-1 counted as 60): 609.8 J/(mol K)
Rotational constants (GHz): 0.637, 0.183, 0.169

### CC(=O)C1(C#N)CCNCC1, C8H12N2O

Frequencies (harmonic, cm-1): 48, 105, 112, 139, 145, 196, 274, 287, 320, 398, 406, 453, 486, 528, 583, 597, 611, 676, 796, 832, 884, 920, 942, 952, 995, 1042, 1057, 1073, 1084, 1143, 1177, 1184, 1214, 1225, 1260, 1311, 1331, 1352, 1364, 1382, 1398, 1436, 1473, 1476, 1487, 1489, 1492, 1509, 1518, 1782, 2278, 2960, 2961, 3049, 3051, 3072, 3092, 3095, 3109, 3126, 3127, 3168, 3544
Zero-point energy: 122.3 kcal/mol
Entropy at 298.15 K (vibrations below 60 cm^-1 counted as 60): 424.8 J/(mol K)
Rotational constants (GHz): 1.663, 0.898, 0.822

### CC(=O)[C@]1(C(=O)Nc2cn[nH]n2)CCC[C@H](N)CC1, C12H19N5O2

Frequencies (harmonic, cm-1): 20, 29, 44, 76, 77, 91, 125, 146, 163, 176, 194, 228, 268, 281, 294, 339, 355, 358, 366, 390, 411, 433, 444, 490, 492, 528, 565, 572, 593, 624, 706, 717, 733, 738, 777, 815, 850, 871, 884, 887, 919, 931, 958, 969, 989, 1000, 1021, 1030, 1044, 1062, 1089, 1095, 1105, 1128, 1155, 1179, 1203, 1211, 1213, 1225, 1254, 1259, 1270, 1287, 1296, 1330, 1345, 1349, 1359, 1384, 1396, 1399, 1406, 1409, 1421, 1432, 1468, 1479, 1489, 1491, 1500, 1508, 1511, 1517, 1537, 1621, 1658, 1742, 1759, 2966, 3020, 3023, 3036, 3046, 3048, 3060, 3068, 3075, 3095, 3104, 3112, 3120, 3165, 3320, 3492, 3578, 3604, 3691
Zero-point energy: 201.8 kcal/mol
Entropy at 298.15 K (vibrations below 60 cm^-1 counted as 60): 572.0 J/(mol K)
Rotational constants (GHz): 0.578, 0.240, 0.212